**Calculated geometry (isolated molecules, Å, at the energy minimum)**

49
C15H26FN3O3Si
H -3.97 -2.06 2.21
C 0.67 -0.39 2.90
N 3.26 -0.37 -3.04
O -0.41 2.53 2.27
O 3.01 0.72 -4.90
C 2.25 1.34 -3.99
N 0.05 3.21 1.12
C -1.23 0.45 0.38
H 2.90 -1.24 -0.28
H 0.72 2.95 -0.69
H -2.90 -0.69 2.44
C -3.00 -1.65 1.94
H 1.71 -2.25 0.56
H 1.68 2.19 -4.29
H 0.20 0.45 3.40
H -2.23 -2.32 2.34
C 0.22 -0.85 -1.82
H 1.42 -0.81 3.56
H 3.58 0.97 2.34
C -1.22 -1.22 -1.47
C 2.38 -1.40 0.66
H -4.02 0.35 0.38
H -2.99 -2.50 -0.01
H -0.57 3.26 2.88
C -2.88 -1.50 0.43
C 2.83 1.41 1.68
F -0.23 1.40 -2.21
H 0.38 -0.91 -2.90
H -1.91 1.08 -0.20
C -4.01 -0.63 -0.10
Si 1.52 0.13 1.32
C 2.39 0.68 -2.82
H -0.09 -1.15 2.73
H -1.40 -2.26 -1.75
H -4.98 -1.10 0.11
N 3.64 -0.37 -4.23
C 0.53 0.57 -1.38
C -1.48 -1.01 0.02
H 3.13 -1.67 1.41
O 1.89 0.93 -1.59
H 0.92 -1.53 -1.34
C 0.33 2.42 0.17
H -1.90 -0.61 -2.06
C 0.22 0.91 0.08
H -0.76 -1.63 0.56
H 3.33 1.73 0.76
H 2.42 2.28 2.17
H -1.44 0.64 1.43
H -3.95 -0.48 -1.18

Structure: CC(C)[C@H]1CC[C@](F)(Oc2conn2)[C@](/C=N\O)([Si](C)(C)C)C1

49
C15H26FN3O3Si
H 1.44 1.50 0.39
C -0.92 -0.85 -0.38
O -1.27 -1.55 -1.56
H 4.11 0.18 -0.54
H 1.04 3.22 -1.28
C -3.65 -2.16 -1.35
C 0.60 0.84 0.56
C 1.32 0.78 2.99
C 1.25 2.56 -2.12
H 0.16 0.86 -4.68
H 1.02 -0.68 4.57
C -0.71 -1.76 0.81
H 1.36 -0.14 -3.88
C 0.31 0.01 -0.71
H -1.95 2.37 -1.34
N -3.27 -4.33 -1.49
H 1.09 -1.87 -1.59
H 2.28 0.49 4.91
H 2.27 2.18 -2.01
O 3.17 0.31 -0.49
C 0.33 0.21 -3.82
H -0.13 -1.63 2.87
H 2.58 -0.82 3.76
F -1.99 -0.02 -0.08
C -0.33 -0.94 2.05
H -0.10 2.42 2.75
H -0.60 1.19 3.91
H 1.21 3.16 -3.03
C 1.41 -0.95 -1.11
H -0.28 1.46 0.75
C 0.88 -0.05 1.78
O -4.28 -3.33 -1.36
H -0.33 -0.65 -3.91
H -1.77 2.60 -3.08
H 0.66 2.34 4.33
H 0.07 -2.47 0.57
H -4.23 -1.26 -1.26
C -1.70 1.87 -2.27
Si 0.03 1.16 -2.24
H -1.63 -2.32 0.99
H 2.17 1.39 2.64
N -2.15 -3.75 -1.54
N 2.68 -0.88 -1.07
H -2.45 1.09 -2.45
H -1.19 -0.33 2.34
C 0.26 1.74 3.52
C -2.32 -2.39 -1.47
H 1.72 -0.69 1.52
C 1.83 -0.11 4.12

Structure: CC(C)[C@H]1CC[C@](F)(Oc2conn2)[C@@](/C=N\O)([Si](C)(C)C)C1

46
C14H22N2O8
H -1.71 -2.39 -1.90
C -3.60 -1.56 -3.52
C 0.67 0.09 -2.36
C 2.06 -0.72 -0.36
O -3.89 -2.64 -2.78
O -0.92 0.93 4.84
H 3.27 0.59 0.87
H -0.66 -1.21 0.42
H -2.19 0.56 -1.54
H 2.76 -1.53 -2.28
H 1.53 0.13 -3.03
H -1.74 0.04 0.97
C 2.72 -0.35 0.96
H 0.52 -2.02 -1.97
C 0.40 1.46 1.22
O 0.67 3.47 7.36
H 2.02 -0.25 1.78
N -2.30 -1.18 -3.40
N -0.19 1.21 2.32
C -1.50 -1.36 -2.19
O 0.40 2.02 3.33
C 0.64 2.35 6.65
C -0.13 1.75 4.53
H 3.82 -1.85 -0.92
H -2.91 0.24 -4.46
H 1.81 1.28 -1.02
H -0.50 1.64 -0.61
O 0.41 2.71 5.36
C -0.04 0.81 -0.06
H -2.99 -0.79 -0.78
H 0.00 0.89 -2.69
H 0.89 3.21 8.26
O -4.39 -1.00 -4.26
O 0.84 1.25 7.05
H 3.75 -0.23 -1.62
C -0.01 -1.27 -2.55
O -2.06 0.07 -4.01
C 3.15 -1.11 -1.36
H 1.44 -1.61 -0.18
C -1.11 -0.26 0.13
H 3.44 -1.12 1.24
H -4.80 -2.86 -3.00
H 1.20 2.19 1.18
H 0.08 -1.57 -3.59
C -2.01 -0.42 -1.10
C 1.17 0.40 -0.94

Structure: CC(C)[C@H]1CC[C@H](N(O)C(=O)O)CC[C@H]1/C=N/OC(=O)OC(=O)O

46
C14H22N2O8
O 3.77 3.28 -1.13
H -1.75 -3.86 2.58
C -1.83 -0.53 -1.20
H 3.46 4.17 -0.93
O 4.13 0.87 -1.71
C 2.33 0.04 -0.39
C 0.48 -1.27 -1.51
H 1.73 0.22 -2.42
H -1.10 -2.40 -0.66
C -1.11 -3.35 1.85
H -3.19 -2.05 0.56
O -4.23 3.11 -1.80
H -3.16 -0.58 1.53
H 0.95 -1.33 2.44
C 2.94 2.46 -0.49
O -0.60 3.25 0.62
H -3.52 -2.14 2.28
H -0.08 -3.55 2.12
H 0.12 -1.43 -2.54
N 3.29 1.15 -0.61
C 1.24 0.05 -1.45
C -1.21 3.08 -0.53
H 0.56 0.89 -1.30
H 5.01 0.87 -1.33
H 1.32 0.91 1.30
H 1.40 -2.12 0.96
C 1.85 -0.00 1.05
C -0.50 -1.04 0.91
N -2.08 0.64 -0.76
C -2.91 -1.64 1.53
H -0.75 0.01 1.06
C -3.34 2.53 -1.29
H 0.36 3.21 0.45
O 2.03 2.86 0.21
O -3.08 1.23 -1.58
C -1.43 -1.86 1.83
O -0.72 2.98 -1.62
O -2.56 3.08 -0.30
C -0.75 -1.37 -0.58
H -1.24 -1.47 2.84
H -1.30 -3.81 0.88
C 0.96 -1.20 1.36
H 2.74 -0.03 1.69
H -2.34 -0.90 -2.09
H 2.95 -0.84 -0.56
H 1.15 -2.10 -1.30

Structure: CC(C)[C@H]1CC[C@H](N(O)C(=O)O)CC[C@@H]1/C=N/OC(=O)OC(=O)O